**Bond strengths (computed, gas phase, 298.15 K, ±0.02 eV)**

CC(C)CNC(=O)C(N)C#N

bond: radicals formed; bond dissociation enthalpy (eV)
- C-C: [CH3] + C[CH]CNC(=O)C(N)C#N; 3.878
- C-C: C[CH]C + [CH2]NC(=O)C(N)C#N; 3.578
- C-N: [CH2]C(C)C + N#CC(N)C([NH])=O; 4.334
- C-N: CC(C)C[NH] + N#CC(N)[C]=O; 4.373
- C-C: CC(C)CN[C]=O + N#C[CH]N; 3.045
- C-N: CC(C)CNC(=O)[CH]C#N + [NH2]; 3.256
- C-C: CC(C)CNC(=O)[CH]N + [C]#N; 4.500
- C-H: [CH2]C(C)CNC(=O)C(N)C#N + [H]; 4.415
- C-H: C[C](C)CNC(=O)C(N)C#N + [H]; 4.234
- C-H: CC(C)[CH]NC(=O)C(N)C#N + [H]; 4.077
- N-H: CC(C)C[N]C(=O)C(N)C#N + [H]; 4.709
- C-H: CC(C)CNC(=O)[C](N)C#N + [H]; 3.512
- N-H: CC(C)CNC(=O)C([NH])C#N + [H]; 4.436

COC(=O)C1CCC(O)C1

- C-O: [CH3] + [O]C(=O)C1CCC(O)C1; 3.827
- C-O: C[O] + O=[C]C1CCC(O)C1; 4.419
- C-C: CO[C]=O + OC1C[CH]CC1; 4.025
- C-O: COC(=O)C1C[CH]CC1 + [OH]; 4.139
- C-H: [CH2]OC(=O)C1CCC(O)C1 + [H]; 4.326
- C-H: COC(=O)[C]1CCC(O)C1 + [H]; 3.941
- C-H: COC(=O)C1[CH]CC(O)C1 + [H]; 4.203
- C-H: COC(=O)C1C[CH]C(O)C1 + [H]; 4.243
- C-H: COC(=O)C1CC[C](O)C1 + [H]; 4.176
- O-H: COC(=O)C1CCC([O])C1 + [H]; 4.631
- C-H: COC(=O)C1[CH]C(O)CC1 + [H]; 4.332

C=CC(OC(=O)CC=O)c1ccc(N)cc1

- C-C: [CH]=C + Nc1ccc([CH]OC(=O)CC=O)cc1; 3.836
- C-O: C=C[CH]c1ccc(N)cc1 + [O]C(=O)CC=O; 3.010
- C-O: C=CC([O])c1ccc(N)cc1 + O=[C]CC=O; 4.371
- C-C: C=CC(O[C]=O)c1ccc(N)cc1 + [CH2]C=O; 3.646
- C-C: [CH2]C(=O)OC(C=C)c1ccc(N)cc1 + [CH]=O; 3.393
- C-C: C=C[CH]OC(=O)CC=O + Nc1cc[c]cc1; 3.856
- C-N: C=CC(OC(=O)CC=O)c1cc[c]cc1 + [NH2]; 4.547
- C-H: [CH]=CC(OC(=O)CC=O)c1ccc(N)cc1 + [H]; 4.855
- C-H: C=[C]C(OC(=O)CC=O)c1ccc(N)cc1 + [H]; 4.750
- C-H: C=C[C](OC(=O)CC=O)c1ccc(N)cc1 + [H]; 3.447
- C-H: C=CC(OC(=O)[CH]C=O)c1ccc(N)cc1 + [H]; 3.940
- C-H: C=CC(OC(=O)C[C]=O)c1ccc(N)cc1 + [H]; 3.900
- C-H: C=CC(OC(=O)CC=O)c1[c]cc(N)cc1 + [H]; 4.924
- C-H: C=CC(OC(=O)CC=O)c1c[c]c(N)cc1 + [H]; 4.918
- N-H: C=CC(OC(=O)CC=O)c1ccc([NH])cc1 + [H]; 3.974